## Enthalpies of homolysis of C=CC1CCC(OC)C1 (computed, isolated molecules, 298.15 K, machine-learned potential, ±0.5 kcal/mol)

| bond | radicals formed | enthalpy of homolysis (kcal/mol) |
| --- | --- | --- |
| C-C | [CH]=C + COC1C[CH]CC1 | 98.0 |
| C-O | C=CC1C[CH]CC1 + C[O] | 84.2 |
| C-O | C=CC1CCC([O])C1 + [CH3] | 82.8 |
| C-H | [CH]=CC1CCC(OC)C1 + [H] | 111.3 |
| C-H | C=[C]C1CCC(OC)C1 + [H] | 108.1 |
| C-H | C=C[C]1CCC(OC)C1 + [H] | 81.6 |
| C-H | C=CC1[CH]CC(OC)C1 + [H] | 97.2 |
| C-H | C=CC1C[CH]C(OC)C1 + [H] | 97.3 |
| C-H | C=CC1CC[C](OC)C1 + [H] | 94.1 |
| C-H | [CH2]OC1CCC(C=C)C1 + [H] | 95.3 |
| C-H | C=CC1[CH]C(OC)CC1 + [H] | 97.7 |